# Bond strengths of CC#CCC(=O)C=O (calculated, isolated molecules, 298.15 K, ±1.9 kJ/mol)

{"bond": "C-C", "radicals_formed": "[CH2]C#CC + O=[C]C=O", "bond_dissociation_enthalpy_kj_per_mol": 293.9}
{"bond": "C-C", "radicals_formed": "CC#CC[C]=O + formyl radical ([CH]=O)", "bond_dissociation_enthalpy_kj_per_mol": 303.2}
{"bond": "C-H", "radicals_formed": "CC#C[CH]C(=O)C=O + hydrogen atom ([H])", "bond_dissociation_enthalpy_kj_per_mol": 341.9}
{"bond": "C-H", "radicals_formed": "CC#CCC(=O)[C]=O + hydrogen atom ([H])", "bond_dissociation_enthalpy_kj_per_mol": 364.4}
{"bond": "C-H", "radicals_formed": "[CH2]C#CCC(=O)C=O + hydrogen atom ([H])", "bond_dissociation_enthalpy_kj_per_mol": 383.8}
{"bond": "C-C", "radicals_formed": "[C]#CC + [CH2]C(=O)C=O", "bond_dissociation_enthalpy_kj_per_mol": 482.4}
{"bond": "C-C", "radicals_formed": "methyl radical ([CH3]) + [C]#CCC(=O)C=O", "bond_dissociation_enthalpy_kj_per_mol": 529.5}